Reaction energies (calculated, gas phase, 298.15 K, from a machine-learned potential, ±0.7 kcal/mol)

reaction,heat of reaction (kcal/mol)
Cc1ccc(F)nn1 + ClCl → Cc1nnc(F)cc1Cl + Cl,-28.4
Cc1ccc(F)nn1 + O[N+](=O)[O-] → Cc1nnc(F)cc1[N+](=O)[O-] + O,-23.0
Cc1ccc(F)nn1 + O[N+](=O)[O-] → Cc1cc([N+](=O)[O-])c(F)nn1 + O,-19.8
Cc1ccc(F)nn1 + ClCl → Fc1ccc(CCl)nn1 + Cl,-25.8
Cc1ccc(N)nn1 + O[N+](=O)[O-] → Cc1cc([N+](=O)[O-])c(N)nn1 + O,-28.6
Cc1ccc(N)nn1 + O[N+](=O)[O-] → Cc1nnc(N)cc1[N+](=O)[O-] + O,-25.4
Cc1ccc(N)nn1 + ClCl → Cc1nnc(N)cc1Cl + Cl,-29.4
Cc1ccc(N)nn1 + ClCl → Cc1cc(Cl)c(N)nn1 + Cl,-29.7
Cc1ccc(S(C)(=O)=O)nn1 + ClCl → Cc1cc(Cl)c(S(C)(=O)=O)nn1 + Cl,-25.1
Cc1ccc(S(C)(=O)=O)nn1 + ClCl → CS(=O)(=O)c1ccc(CCl)nn1 + Cl,-25.4
Cc1ccc(S(C)(=O)=O)nn1 + ClCl → Cc1ccc(S(=O)(=O)CCl)nn1 + Cl,-23.0
Cc1ccc(S(C)(=O)=O)nn1 + O[N+](=O)[O-] → Cc1cc([N+](=O)[O-])c(S(C)(=O)=O)nn1 + O,-18.0
Cc1ccc(S)nn1 + ClCl → Cc1nnc(S)cc1Cl + Cl,-28.9
Cc1ccc(S)nn1 + ClCl → Cc1cc(Cl)c(S)nn1 + Cl,-28.4
Cc1ccc(S)nn1 + O[N+](=O)[O-] → Cc1cc([N+](=O)[O-])c(S)nn1 + O,-24.6
Cc1ccc(S)nn1 + O[N+](=O)[O-] → Cc1nnc(S)cc1[N+](=O)[O-] + O,-24.1
Clc1ccc(C2CC2)nn1 + O[N+](=O)[O-] → O=[N+]([O-])c1cc(Cl)nnc1C1CC1 + O,-22.3
Clc1ccc(C2CC2)nn1 + O[N+](=O)[O-] → O=[N+]([O-])c1cc(C2CC2)nnc1Cl + O,-20.3
Clc1ccc(C2CC2)nn1 + ClCl → Clc1ccc(C2(Cl)CC2)nn1 + Cl,-27.8
Clc1ccc(C2CC2)nn1 + ClCl → Clc1cc(Cl)c(C2CC2)nn1 + Cl,-27.7
Clc1ccc(Cc2ccccc2)nn1 + O[N+](=O)[O-] → O=[N+]([O-])c1ccccc1Cc1ccc(Cl)nn1 + O,-28.8
Clc1ccc(Cc2ccccc2)nn1 + C → Cc1ccc(Cl)nn1 + Cc1ccccc1,2.8
Clc1ccc(Cc2ccccc2)nn1 + ClCl → Clc1ccc(C(Cl)c2ccccc2)nn1 + Cl,-27.2
Clc1ccc(Cc2ccccc2)nn1 + ClCl → Clc1ccc(Cc2ccccc2Cl)nn1 + Cl,-29.8